## Bonds broken and formed, computed (gas phase, 298.15 K, bond dissociation enthalpies in kcal/mol, machine-learned potential, ±0.5 kcal/mol)

NC1CCCC1 + O → NC1(O)CCCC1 + [H][H]; broken C-H in NC1CCCC1 90.3, O-H in O 118.6; formed C-O in NC1(O)CCCC1 93.7, H-H in [H][H] 104.1; ΔH 208.9 - 197.8 = 11.1 kcal/mol

C=CCCNC(=O)C(N)Cl + OO → NC(Cl)C(=O)NO + C=CCCO; broken N-C in C=CCCNC(=O)C(N)Cl 98.6, O-O in OO 50.1; formed N-O in NC(Cl)C(=O)NO 70.4, C-O in C=CCCO 95.5; ΔH 148.7 - 165.9 = -17.2 kcal/mol

CCCC(N)CC#N + Cl → CCCl + CC(N)CC#N; broken C-C in CCCC(N)CC#N 89.3, Cl-H in Cl 103.0; formed C-Cl in CCCl 84.7, C-H in CC(N)CC#N 102.6; ΔH 192.3 - 187.3 = 5.0 kcal/mol

C[Si](C)(C)CC(=O)OP(=O)(O)O + N → C[Si](C)(C)CC(N)=O + O=P(O)(O)O; broken C-O in C[Si](C)(C)CC(=O)OP(=O)(O)O 103.2, N-H in N 107.2; formed C-N in C[Si](C)(C)CC(N)=O 97.5, O-H in O=P(O)(O)O 114.7; ΔH 210.4 - 212.2 = -1.8 kcal/mol

Nc1cc2cccc(Br)c2[nH]1 + CCl → C + Nc1cc2ccc(Cl)c(Br)c2[nH]1; broken H-C in Nc1cc2cccc(Br)c2[nH]1 114.4, C-Cl in CCl 83.6; formed H-C in C 104.7, C-Cl in Nc1cc2ccc(Cl)c(Br)c2[nH]1 96.8; ΔH 198.0 - 201.5 = -3.5 kcal/mol